## Tautomers (calculated, gas phase, 298.15 K, machine-learned potential, ±0.4 kcal/mol)

tautomer A,tautomer B,ΔH (A to B) (kcal/mol),ΔG (A to B) (kcal/mol)
N=C(N)C(O)NCC=O,NC(N)C(=O)NCC=O,-11.6,-12.0
N=C(N)C(O)NC=CO,NC(N)C(=O)NCC=O,-17.5,-18.3
NC(N)C(O)=NC=CO,NC(N)C(=O)NCC=O,-14.5,-15.1
NC(N)C(=O)NC=CO,NC(N)C(=O)NCC=O,-4.3,-5.2
NC(N)C(O)=NCCF,NC(N)C(=O)NCCF,-13.5,-13.8
NC(N)=C(O)NCCF,NC(N)C(=O)NCCF,-25.7,-25.4
N=C(N)C(O)NCCF,NC(N)C(=O)NCCF,-11.9,-12.5
N=C(N)C(O)NCF,NC(N)C(=O)NCF,-11.1,-11.8
NC(N)C(O)=NCF,NC(N)C(=O)NCF,-12.9,-13.1
NC(N)=C(O)NCF,NC(N)C(=O)NCF,-20.1,-20.3
NC(=O)C(O)NCBr,NC(O)C(=O)NCBr,0.7,0.8
NC(O)=C(O)NCBr,NC(O)C(=O)NCBr,-25.3,-25.5
NC(O)C(O)=NCBr,NC(O)C(=O)NCBr,-14.8,-14.9
N=C(O)C(O)NCBr,NC(O)C(=O)NCBr,-13.2,-13.5
NC(O)C(O)=NC=CO,NC(O)C(=O)NCC=O,-15.1,-15.7
NC(O)=C(O)NC=CO,NC(O)C(=O)NCC=O,-33.8,-34.2
NC(=O)C(O)NCC=O,NC(O)C(=O)NCC=O,-2.2,-2.5
NC(O)C(O)=NCC=O,NC(O)C(=O)NCC=O,-13.8,-13.5
NC(=O)C(O)NCCO,NC(O)C(=O)NCCO,-1.0,-1.3
NC(O)=C(O)NCCO,NC(O)C(=O)NCCO,-26.3,-26.4
N=C(O)C(O)NCCO,NC(O)C(=O)NCCO,-13.4,-14.0
NC(O)C(O)=NCCO,NC(O)C(=O)NCCO,-13.1,-12.9